Conformers (computed, isolated molecules, atoms numbered as in the SMILES, hydrogens last, ±0.1 kcal/mol):

**C=C(C)CC[C@@H](Br)c1cccs1**

conformer: shape, ΔE (kcal/mol)
1: C1-C2-C4-C5 118°; C2-C4-C5-C6 -60°; C4-C5-C6-Br7 172°; C5-C6-C8-C9 -45°, 0.00
2: C1-C2-C4-C5 -16°; C2-C4-C5-C6 -67°; C4-C5-C6-Br7 176°; C5-C6-C8-C9 126°, 0.19
3: C1-C2-C4-C5 -2°; C2-C4-C5-C6 -178°; C4-C5-C6-Br7 174°; C5-C6-C8-C9 129°, 0.26
4: C1-C2-C4-C5 -110°; C2-C4-C5-C6 -178°; C4-C5-C6-Br7 174°; C5-C6-C8-C9 130°, 0.38
5: C1-C2-C4-C5 12°; C2-C4-C5-C6 68°; C4-C5-C6-Br7 66°; C5-C6-C8-C9 134°, 0.54

**CC(=O)Nc1cc(NC(=O)[C@@H]2CC[C@@H](C(C)=O)S2)ccn1**

1: C1-C2-N4-C5 -177°; C2-N4-C5-C6 -4°; C6-C7-N8-C9 178°; C7-N8-C9-O10 0°; N8-C9-C11-C12 117°, 0.00
2: C1-C2-N4-C5 -179°; C2-N4-C5-C6 0°; C6-C7-N8-C9 -180°; C7-N8-C9-O10 -1°; N8-C9-C11-C12 124°, 2.16
3: C1-C2-N4-C5 178°; C2-N4-C5-C6 1°; C6-C7-N8-C9 179°; C7-N8-C9-O10 -1°; N8-C9-C11-C12 123°, 2.17
4: C1-C2-N4-C5 177°; C2-N4-C5-C6 2°; C6-C7-N8-C9 -178°; C7-N8-C9-O10 -2°; N8-C9-C11-C12 125°, 2.17
5: C1-C2-N4-C5 -177°; C2-N4-C5-C6 1°; C6-C7-N8-C9 0°; C7-N8-C9-O10 1°; N8-C9-C11-C12 94°, 4.43

**CN(/C=C\C(F)F)CCCl**

1: C1-N2-C3-C4 4°; C3-C4-C5-F6 -156°; C1-N2-C8-C9 75°; N2-C8-C9-Cl10 -179°, 0.00
2: C1-N2-C3-C4 -3°; C3-C4-C5-F6 92°; C1-N2-C8-C9 91°; N2-C8-C9-Cl10 -67°, 0.14
3: C1-N2-C3-C4 -176°; C3-C4-C5-F6 61°; C1-N2-C8-C9 84°; N2-C8-C9-Cl10 -73°, 0.51
4: C1-N2-C3-C4 176°; C3-C4-C5-F6 48°; C1-N2-C8-C9 87°; N2-C8-C9-Cl10 -175°, 1.02

**CNCN(c1ccncn1)[C@@H]1CN[C@@H]2CNCCC[C@@H]2[C@@H]1[N+](=O)[O-]**

1: C1-N2-C3-N4 73°; N2-C3-N4-C5 75°; C3-N4-C5-C6 -14°; C3-N4-C11-C12 53°; C20-C21-N22-O23 -63°, 0.00
2: C1-N2-C3-N4 -79°; N2-C3-N4-C5 89°; C3-N4-C5-C6 13°; C3-N4-C11-C12 16°; C20-C21-N22-O23 -51°; N4 on C11 axial; C15 on C14 equatorial; C19 on C20 axial; N22 on C21 equatorial, 1.02
3: C1-N2-C3-N4 -57°; N2-C3-N4-C5 96°; C3-N4-C5-C6 -171°; C3-N4-C11-C12 87°; C20-C21-N22-O23 -90°; hydrogen bond N2-H···O23 2.20 Å, 2.34
4: C1-N2-C3-N4 177°; N2-C3-N4-C5 79°; C3-N4-C5-C6 176°; C3-N4-C11-C12 25°; C20-C21-N22-O23 121°; hydrogen bond N13-H···O24 2.15 Å; hydrogen bond N16-H···O24 2.25 Å, 2.43
5: C1-N2-C3-N4 177°; N2-C3-N4-C5 86°; C3-N4-C5-C6 -20°; C3-N4-C11-C12 47°; C20-C21-N22-O23 95°, 3.41

**CNCN(c1ccncn1)[C@@H]1CN[C@@H]2CNCCC[C@@H]2[C@H]1[N+](=O)[O-]**

1: C1-N2-C3-N4 -60°; N2-C3-N4-C5 -80°; C3-N4-C5-C6 2°; C3-N4-C11-C12 -122°; C20-C21-N22-O23 66°, 0.00
2: C1-N2-C3-N4 178°; N2-C3-N4-C5 78°; C3-N4-C5-C6 171°; C3-N4-C11-C12 54°; C20-C21-N22-O23 61°, 1.37
3: C1-N2-C3-N4 -58°; N2-C3-N4-C5 -72°; C3-N4-C5-C6 3°; C3-N4-C11-C12 60°; C20-C21-N22-O23 81°, 5.13
4: C1-N2-C3-N4 64°; N2-C3-N4-C5 -173°; C3-N4-C5-C6 9°; C3-N4-C11-C12 -132°; C20-C21-N22-O23 64°, 7.71

**CNCN(c1ccncn1)[C@@H]1CN[C@H]2CNCCC[C@@H]2[C@H]1[N+](=O)[O-]**

1: C1-N2-C3-N4 177°; N2-C3-N4-C5 84°; C3-N4-C5-C6 -179°; C3-N4-C11-C12 86°; C20-C21-N22-O23 -114°; N4 on C11 equatorial; C15 on C14 equatorial; C19 on C20 equatorial; N22 on C21 equatorial, 0.00
2: C1-N2-C3-N4 -174°; N2-C3-N4-C5 75°; C3-N4-C5-C6 8°; C3-N4-C11-C12 60°; C20-C21-N22-O23 55°; N4 on C11 equatorial; C15 on C14 equatorial; C19 on C20 equatorial; N22 on C21 equatorial, 1.18
3: C1-N2-C3-N4 -59°; N2-C3-N4-C5 93°; C3-N4-C5-C6 5°; C3-N4-C11-C12 59°; C20-C21-N22-O23 49°; N4 on C11 equatorial; C15 on C14 equatorial; C19 on C20 equatorial; N22 on C21 equatorial, 2.49
4: C1-N2-C3-N4 -55°; N2-C3-N4-C5 -64°; C3-N4-C5-C6 175°; C3-N4-C11-C12 50°; C20-C21-N22-O23 70°; N4 on C11 equatorial; C15 on C14 equatorial; C19 on C20 equatorial; N22 on C21 equatorial; hydrogen bond N2-H···N10 2.30 Å, 3.01
5: C1-N2-C3-N4 71°; N2-C3-N4-C5 75°; C3-N4-C5-C6 -16°; C3-N4-C11-C12 -94°; C20-C21-N22-O23 57°; N4 on C11 equatorial; C15 on C14 equatorial; C19 on C20 equatorial; N22 on C21 equatorial, 3.78